Deprotonation enthalpies (calculated, isolated molecules, 298.15 K, from a machine-learned potential, ±0.5 kcal/mol):

**CC(CCl)CCO**

ion formed,atom,deprotonation enthalpy (kcal/mol)
CC(CCl)CC[O-],O,368.2

**CC(CCl)C[N+](=O)[O-]**

ion formed,atom,deprotonation enthalpy (kcal/mol)
CC([CH-][N+](=O)[O-])CCl,C,347.4

**CC(CF)CC(=O)O**

ion formed,atom,deprotonation enthalpy (kcal/mol)
CC(CF)CC(=O)[O-],O,340.9
CC([CH-]C(=O)O)CF,C,361.6

**CC(CF)CC(N)=O**

ion formed,atom,deprotonation enthalpy (kcal/mol)
CC(CF)CC([NH-])=O,N,355.9
CC([CH-]C(N)=O)CF,C,368.5